**Geometry and vibrations, computed (gas phase, Å, at the energy minimum)**

**NC(=O)CC(=O)c1cccc(C2CC2)c1, C12H13NO2**

Frequencies (harmonic, cm-1): 31, 36, 53, 67, 117, 123, 158, 181, 243, 339, 348, 381, 388, 420, 425, 465, 522, 538, 550, 571, 622, 678, 689, 708, 783, 799, 813, 834, 858, 905, 907, 939, 943, 951, 962, 1003, 1014, 1049, 1053, 1081, 1087, 1107, 1122, 1132, 1170, 1186, 1206, 1209, 1245, 1270, 1300, 1334, 1360, 1379, 1420, 1465, 1478, 1485, 1512, 1536, 1630, 1636, 1655, 1725, 1769, 3091, 3143, 3146, 3168, 3170, 3175, 3181, 3195, 3213, 3231, 3244, 3583, 3721
Zero-point energy: 6.213 eV
Entropy at 298.15 K (vibrations below 60 cm^-1 counted as 60): 493.2 J/(mol K)
Rotational constants (GHz): 0.803, 0.476, 0.323

28
NC(=O)CC(=O)c1cccc(C2CC2)c1 C12H13NO2
N 0.2210 3.6862 -1.2659
C -0.0433 2.4269 -1.6930
O -1.1605 2.0236 -1.9502
C 1.1959 1.5510 -1.8293
C 1.8408 1.3608 -0.4675
O 2.6985 2.1411 -0.0964
C 1.3578 0.2581 0.4023
C 2.0949 -0.0677 1.5438
C 1.6384 -1.0706 2.3822
C 0.4439 -1.7305 2.0992
C -0.3124 -1.4058 0.9739
C -1.5924 -2.1046 0.7118
C -2.0221 -2.4148 -0.7015
C -2.7505 -1.3694 0.0812
C 0.1676 -0.4101 0.1203
H -0.5575 4.2757 -1.0341
H 1.1304 3.9104 -0.9014
H 0.8929 0.6146 -2.2846
H 1.9267 2.0544 -2.4590
H 3.0073 0.4723 1.7500
H 2.2046 -1.3404 3.2623
H 0.0909 -2.5073 2.7651
H -1.8519 -2.8441 1.4564
H -1.3668 -2.0837 -1.4937
H -2.5125 -3.3596 -0.8777
H -2.5895 -0.3352 -0.1875
H -3.7400 -1.6018 0.4433
H -0.4122 -0.1294 -0.7500

**COC/C=C/C=C/C=C/O, C8H12O2**

Frequencies (harmonic, cm-1): 36, 68, 80, 96, 136, 186, 208, 216, 278, 305, 357, 385, 412, 459, 513, 548, 603, 803, 842, 881, 934, 947, 972, 988, 1018, 1091, 1117, 1148, 1167, 1183, 1187, 1207, 1226, 1263, 1308, 1321, 1326, 1338, 1350, 1392, 1418, 1476, 1495, 1499, 1519, 1648, 1696, 1705, 2991, 2998, 3061, 3086, 3130, 3138, 3142, 3144, 3148, 3150, 3206, 3822
Zero-point energy: 5.044 eV
Entropy at 298.15 K (vibrations below 60 cm^-1 counted as 60): 447.0 J/(mol K)
Rotational constants (GHz): 5.675, 0.318, 0.311

22
COC/C=C/C=C/C=C/O C8H12O2
C 0.5559 -0.8364 3.7286
O 1.5158 0.1926 3.6271
C 2.0650 0.2869 2.3238
C 1.0824 0.7938 1.3175
C 0.7253 0.1150 0.2174
C -0.2199 0.5940 -0.7683
C -0.5637 -0.1082 -1.8653
C -1.5128 0.3384 -2.8581
C -1.8218 -0.4009 -3.9327
O -2.6998 -0.0659 -4.9109
H 0.2067 -0.8439 4.7568
H 1.0000 -1.8087 3.4916
H -0.2914 -0.6680 3.0599
H 2.9046 0.9750 2.4190
H 2.4536 -0.6884 2.0054
H 0.6427 1.7655 1.5181
H 1.1662 -0.8619 0.0380
H -0.6691 1.5664 -0.5951
H -0.1060 -1.0797 -2.0263
H -1.9866 1.3044 -2.7153
H -1.3764 -1.3686 -4.1151
H -3.0708 0.7986 -4.7160

**COC/C=C/C=C/C=C\O, C8H12O2**

Frequencies (harmonic, cm-1): 30, 66, 74, 96, 122, 174, 203, 230, 264, 307, 354, 381, 426, 514, 525, 559, 706, 777, 815, 874, 939, 948, 959, 988, 1011, 1021, 1093, 1146, 1155, 1182, 1187, 1210, 1226, 1260, 1305, 1320, 1333, 1346, 1367, 1395, 1449, 1477, 1495, 1499, 1519, 1640, 1691, 1700, 2992, 2998, 3062, 3088, 3117, 3131, 3143, 3149, 3152, 3190, 3229, 3834
Zero-point energy: 5.049 eV
Entropy at 298.15 K (vibrations below 60 cm^-1 counted as 60): 448.5 J/(mol K)
Rotational constants (GHz): 4.353, 0.348, 0.340

22
COC/C=C/C=C/C=C\O C8H12O2
C 0.0005 3.5537 1.2956
O -1.2765 3.5775 0.6958
C -1.8726 2.2933 0.6511
C -1.1877 1.3723 -0.3072
C -0.6521 0.1943 0.0449
C 0.0073 -0.7074 -0.8735
C 0.5380 -1.8900 -0.5020
C 1.2060 -2.7976 -1.4048
C 1.7429 -3.9808 -1.0663
O 1.7590 -4.5453 0.1675
H 0.7011 2.9323 0.7335
H -0.0576 3.1736 2.3208
H 0.3608 4.5777 1.3141
H -1.8843 1.8458 1.6526
H -2.9027 2.4676 0.3418
H -1.1262 1.7058 -1.3380
H -0.7112 -0.1196 1.0835
H 0.0733 -0.4013 -1.9125
H 0.4489 -2.1630 0.5466
H 1.2884 -2.5086 -2.4433
H 2.2329 -4.6127 -1.7905
H 1.3121 -3.9675 0.7904